# Geometry and vibrations of CN(C)[C@@H]1C[C@@H]2C[C@](P(C)C)(C(C)(C)C)C[C@@H]21, C15H30NP (computed, gas phase, Å, at the energy minimum)

Frequencies (harmonic, cm-1): 51, 61, 73, 94, 107, 124, 172, 197, 211, 220, 238, 241, 248, 257, 259, 272, 277, 285, 302, 310, 317, 338, 347, 362, 366, 398, 417, 435, 468, 484, 524, 544, 621, 664, 671, 698, 719, 791, 802, 830, 855, 863, 876, 886, 910, 917, 940, 946, 949, 960, 964, 973, 1010, 1014, 1028, 1059, 1061, 1062, 1068, 1094, 1118, 1125, 1134, 1137, 1182, 1206, 1217, 1238, 1247, 1255, 1258, 1262, 1269, 1280, 1285, 1314, 1315, 1321, 1325, 1330, 1335, 1363, 1387, 1397, 1400, 1426, 1439, 1468, 1469, 1469, 1477, 1482, 1486, 1487, 1491, 1492, 1500, 1502, 1504, 1508, 1512, 1514, 1518, 1525, 1528, 2914, 2933, 2938, 3022, 3027, 3030, 3034, 3039, 3049, 3054, 3069, 3074, 3076, 3077, 3082, 3095, 3095, 3099, 3103, 3106, 3107, 3111, 3118, 3120, 3121, 3121, 3122, 3125, 3133, 3141
Zero-point energy: 268.6 kcal/mol
Entropy at 298.15 K (vibrations below 60 cm^-1 counted as 60): 586.0 J/(mol K)
Rotational constants (GHz): 0.624, 0.301, 0.271

47
CN(C)[C@@H]1C[C@@H]2C[C@](P(C)C)(C(C)(C)C)C[C@@H]21
H -0.372 -3.725 0.443
H -3.295 0.523 -1.230
H 0.926 -1.921 1.013
H 0.721 0.122 -1.050
C -2.393 0.115 2.398
N 2.295 2.066 -0.565
C 3.720 2.309 -0.433
P -2.557 -0.705 0.755
H 2.038 3.475 -2.082
C -3.205 0.749 -0.169
C 1.631 3.239 -1.100
H 3.937 3.152 0.243
C 2.190 0.388 1.353
H -0.485 1.901 1.063
C -1.152 -3.429 -0.259
H -1.237 -4.215 -1.010
C 0.271 1.185 0.743
H 4.144 2.535 -1.410
H 2.537 -0.308 0.588
H 2.929 0.446 2.149
H 4.212 1.420 -0.041
H -2.096 -3.370 0.280
C -0.812 -2.101 -0.944
H -3.412 0.316 2.731
C 0.124 -1.246 1.315
H -1.844 1.055 2.386
H 1.830 2.538 1.437
H -1.799 -2.629 -2.789
H 1.758 4.120 -0.451
H -1.672 -0.888 -2.538
C -1.852 -1.841 -2.037
H -2.594 1.644 -0.044
H 0.535 -3.200 -2.211
H -4.204 0.957 0.215
C 1.726 1.710 0.715
H 0.565 3.043 -1.206
H -1.942 -0.556 3.125
H -0.416 -1.755 2.114
C -0.789 -0.929 0.100
H 1.374 -2.328 -0.935
C 0.545 -2.270 -1.641
H 0.521 0.338 2.798
C 0.720 0.095 1.756
H -0.836 0.911 -1.132
H -2.866 -1.839 -1.634
H 0.750 -1.461 -2.339
C -0.167 0.365 -0.468